Distorted molecules, computed positions (Å) and forces (eV/Å, ±0.009). Atoms in the order of the SMILES, hydrogens last

CC(=O)OC(=O)CC(=O)c1ccc(F)cc1:

Energy above the relaxed shape: 1.44 eV

25
positions, forces
C 2.25 3.35 -0.16 -1.05 -1.23 -0.25
C 1.70 2.28 0.78 -1.58 6.75 -1.60
O 2.14 1.26 0.95 2.47 -6.67 1.17
O 0.62 2.80 1.47 -0.79 0.89 0.21
C -0.45 2.11 1.95 -0.24 -0.15 1.80
O -1.18 2.64 2.77 1.07 -0.85 -1.75
C -0.52 0.65 1.55 -0.63 0.96 -0.58
C -0.67 0.40 0.09 1.75 1.61 -2.30
O -0.54 1.33 -0.74 -0.66 -1.79 1.73
C -0.76 -1.02 -0.39 -0.28 5.14 -3.18
C -0.75 -2.04 0.40 0.01 -4.55 5.06
C -0.83 -3.35 -0.09 0.24 -1.77 1.46
C -0.89 -3.56 -1.44 -0.86 -1.95 0.97
F -1.03 -4.81 -1.96 0.34 0.90 0.59
C -0.97 -2.50 -2.25 0.67 1.82 -5.12
C -0.84 -1.20 -1.76 -0.13 -0.38 -1.66
H 1.47 3.40 -0.99 1.34 0.28 0.82
H 2.40 4.28 0.36 -0.40 0.56 0.11
H 3.24 3.00 -0.46 -0.36 -0.01 -0.50
H 0.28 0.08 1.95 1.01 -0.19 0.17
H -1.37 0.21 1.97 -1.53 -0.31 1.06
H -0.69 -1.91 1.53 -0.10 -0.23 -1.56
H -0.84 -4.25 0.58 0.05 1.24 -0.63
H -0.98 -2.69 -3.43 -0.16 0.52 2.88
H -0.78 -0.37 -2.51 -0.19 -0.60 1.09

Bond to hydrogen, length, relaxed length, force on H away from its neighbour:
C1–H17 1.14 1.09 -1.50
C1–H18 1.08 1.08 0.48
C1–H19 1.09 1.09 -0.19
C7–H20 1.06 1.09 0.93
C7–H21 1.05 1.09 1.80
C11–H22 1.14 1.08 -1.58
C12–H23 1.12 1.08 -1.37
C15–H24 1.20 1.08 -2.92
C16–H25 1.12 1.08 -1.18

COc1ccc([C@@H](N)C(=O)NCCF)cc1:

Energy above the relaxed shape: 4.03 eV

31
positions, forces
C 1.31 2.20 -4.79 2.18 -4.29 0.40
O 1.75 1.01 -3.89 0.48 2.26 -2.62
C 0.91 0.59 -2.92 1.73 2.29 -3.76
C -0.27 1.13 -2.65 -4.42 -0.17 1.76
C -1.02 0.53 -1.60 -1.61 3.00 0.87
C -0.46 -0.45 -0.73 -5.03 4.49 -1.98
C -1.23 -0.81 0.40 -4.63 -3.19 2.10
N -1.07 -2.30 0.65 -0.90 1.39 1.47
C -0.81 -0.15 1.64 -0.19 7.25 1.34
O -1.11 1.11 1.88 0.35 -4.43 -0.94
N 0.10 -0.70 2.42 0.53 0.16 0.59
C 0.68 -0.04 3.53 -1.56 -3.98 3.46
C -0.20 -0.18 4.80 -2.03 -1.38 -0.99
F -0.33 -1.55 5.19 -0.05 0.37 -0.83
C 0.72 -0.80 -1.05 6.52 -5.78 0.80
C 1.37 -0.39 -2.20 4.11 -3.92 3.48
H 1.08 2.95 -4.16 0.03 3.03 1.82
H 1.97 2.34 -5.66 0.41 0.04 1.18
H 0.43 1.90 -5.21 -2.71 -0.98 -1.26
H -0.80 1.87 -3.23 0.32 0.28 -0.11
H -1.99 1.16 -1.25 2.11 -2.00 -0.97
H -2.42 -0.52 0.25 3.07 -0.53 0.26
H -1.24 -2.74 -0.23 -0.46 -0.68 -0.20
H -1.77 -2.56 1.41 0.98 -0.01 -1.63
H 0.35 -1.63 2.28 0.32 -1.72 -0.46
H 1.56 -0.50 3.94 0.97 -0.22 -1.03
H 0.73 0.95 3.48 0.74 4.43 -1.25
H -1.22 0.21 4.59 0.51 -0.38 0.15
H 0.14 0.20 5.72 1.02 1.35 0.67
H 1.25 -1.69 -0.39 -1.19 2.51 -1.68
H 2.43 -0.80 -2.26 -1.61 0.82 -0.64

Bond to hydrogen, length, relaxed length, force on H away from its neighbour:
C1–H17 1.01 1.09 3.39
C1–H18 1.10 1.09 -0.68
C1–H19 1.02 1.10 3.14
C4–H20 1.08 1.08 0.09
C5–H21 1.21 1.09 -3.02
C7–H22 1.23 1.09 -3.12
N8–H23 1.00 1.01 0.55
N8–H24 1.07 1.01 -1.80
N11–H25 0.97 1.01 1.79
C12–H26 1.07 1.09 0.50
C12–H27 0.99 1.08 4.52
C13–H28 1.11 1.09 -0.63
C13–H29 1.05 1.09 1.40
C15–H30 1.23 1.08 -3.24
C16–H31 1.14 1.08 -1.76

CC#CC/C=C/C(=O)O:

Energy above the relaxed shape: 2.92 eV

17
positions, forces
C 1.09 -0.86 -3.18 -5.41 -5.03 1.76
C 0.07 -0.32 -2.09 9.27 -6.28 -8.55
C -0.60 0.35 -1.49 -6.49 5.02 6.94
C -1.50 0.87 -0.48 0.14 0.37 1.34
C -1.06 0.88 1.00 5.36 -5.60 -1.87
C 0.11 0.08 1.32 -4.05 2.70 3.28
C 0.38 -0.03 2.85 -1.65 4.09 2.28
O -0.28 0.66 3.75 2.58 -3.43 -3.92
O 1.53 -0.66 3.21 -1.25 -0.31 -2.92
H 1.93 -0.31 -3.35 1.53 2.33 -1.08
H 1.57 -1.85 -2.81 -1.06 1.40 -0.26
H 0.34 -1.29 -4.05 2.51 1.70 1.65
H -2.50 0.43 -0.57 0.00 0.24 0.03
H -1.53 1.91 -0.60 -0.96 1.95 -0.96
H -1.65 1.17 1.80 -1.11 0.91 1.10
H 0.79 -0.40 0.68 0.50 -0.41 -1.05
H 1.65 -0.51 4.11 0.10 0.38 2.20

Bond to hydrogen, length, relaxed length, force on H away from its neighbour:
C1–H10 1.02 1.09 2.70
C1–H11 1.16 1.08 -1.72
C1–H12 1.23 1.09 -3.30
C4–H13 1.10 1.09 -0.10
C4–H14 1.05 1.09 2.07
C5–H15 1.04 1.09 1.74
C6–H16 1.05 1.08 1.15
O9–H17 0.92 0.97 2.23

CC=C=CCB(O)O:

Energy above the relaxed shape: 0.33 eV

17
positions, forces
C -1.02 -2.45 1.24 1.38 0.55 1.29
C -0.34 -2.24 -0.06 0.27 2.11 -2.05
C -0.26 -1.05 -0.71 -0.24 -3.57 2.03
C -0.14 0.09 -1.31 1.51 1.48 -0.09
C 1.04 1.07 -1.11 -2.01 -0.09 1.76
B 0.63 2.21 0.00 0.99 0.02 -1.01
O -0.39 2.08 0.91 -0.19 -1.32 -0.67
O 1.41 3.35 0.00 -1.31 0.00 1.28
H -1.35 -1.47 1.65 0.07 -0.81 -0.18
H -0.29 -2.91 1.97 -0.75 0.55 -0.62
H -1.82 -3.14 1.16 -0.74 -0.34 -0.06
H 0.06 -3.10 -0.61 -0.12 0.23 0.31
H -0.91 0.40 -1.96 -0.68 0.29 -0.63
H 1.32 1.51 -2.02 0.31 0.44 -0.83
H 1.88 0.54 -0.68 0.41 -0.27 0.04
H -0.83 1.21 0.75 0.44 1.14 0.31
H 1.06 3.91 0.73 0.64 -0.39 -0.90

Bond to hydrogen, length, relaxed length, force on H away from its neighbour:
C1–H9 1.11 1.08 -0.80
C1–H10 1.13 1.09 -1.11
C1–H11 1.06 1.09 0.78
C2–H12 1.10 1.09 -0.38
C4–H13 1.05 1.08 0.97
C5–H14 1.05 1.08 0.99
C5–H15 1.08 1.10 0.47
O7–H16 0.99 0.96 -1.25
O8–H17 0.98 0.96 -1.12

CP(C)/C=C/[C@@H]1C[C@@H]1CCl:

Energy above the relaxed shape: 3.02 eV

24
positions, forces
C -2.86 -1.95 0.80 6.23 3.86 -6.69
P -1.83 -0.36 1.43 -1.32 -2.15 -0.19
C -0.64 -1.38 2.39 -0.70 0.83 0.08
C -0.89 -0.07 -0.07 1.74 -5.12 -0.23
C -0.53 1.11 -0.46 -2.03 3.57 0.86
C 0.23 1.48 -1.61 2.96 1.60 -0.39
C 1.15 0.47 -2.25 0.30 5.58 -0.21
C 1.91 1.56 -1.44 -4.14 -4.97 2.53
C 2.38 1.02 -0.08 4.93 7.41 -4.23
Cl 2.25 2.38 1.10 0.29 -0.40 0.20
H -2.12 -2.68 0.29 -1.20 1.24 1.03
H -3.48 -1.52 0.04 -0.74 -0.24 -0.10
H -3.27 -2.32 1.56 -3.80 -3.20 6.06
H -0.16 -2.17 1.91 0.49 -1.10 -1.22
H 0.10 -0.73 2.74 1.15 0.92 0.68
H -1.13 -1.79 3.24 -0.57 -0.17 0.73
H -0.36 -1.04 -0.54 -1.38 2.09 0.75
H -1.07 1.91 0.15 1.12 -0.55 -1.09
H -0.01 2.47 -2.14 -0.08 -2.08 0.47
H 1.29 -0.49 -2.02 -0.06 -3.58 1.28
H 1.28 0.70 -3.24 0.17 -0.17 -2.24
H 2.34 2.32 -1.95 1.52 2.25 -1.16
H 1.90 0.29 0.24 -4.88 -6.24 2.76
H 3.41 0.67 -0.18 0.01 0.59 0.32

Bond to hydrogen, length, relaxed length, force on H away from its neighbour:
C1–H11 1.16 1.10 -2.00
C1–H12 1.07 1.08 0.40
C1–H13 0.94 1.09 7.82
C3–H14 1.04 1.09 1.62
C3–H15 1.05 1.08 1.61
C3–H16 1.06 1.08 0.91
C4–H17 1.20 1.09 -2.59
C5–H18 1.14 1.08 -1.50
C6–H19 1.15 1.08 -1.99
C7–H20 1.00 1.08 3.73
C7–H21 1.02 1.08 2.15
C8–H22 1.01 1.09 2.92
C9–H23 0.93 1.08 8.36
C9–H24 1.09 1.08 -0.21

OCCCO/C=C\[C@@H]1CO1:

Energy above the relaxed shape: 0.98 eV

22
positions, forces
O -0.71 0.82 2.05 -0.01 0.06 -0.05
C -0.20 1.86 1.25 0.20 0.00 0.42
C 1.30 1.74 1.01 1.59 0.65 2.99
C 1.68 0.35 0.54 0.23 -0.02 0.33
O 0.84 0.01 -0.56 -0.05 0.12 0.02
C 1.03 -1.26 -1.00 0.00 -0.07 -0.02
C 0.01 -2.08 -1.29 0.02 0.02 0.00
C -1.43 -1.79 -1.09 -0.02 -0.01 0.01
C -2.03 -0.47 -1.24 0.01 0.02 0.01
O -1.83 -1.03 0.06 0.00 0.00 -0.01
H -1.00 0.11 1.47 -0.01 -0.02 -0.02
H -0.41 2.80 1.76 -0.01 -0.02 -0.03
H -0.72 1.89 0.29 0.04 -0.01 -0.08
H 1.61 2.48 0.28 0.15 0.08 0.23
H 2.00 1.99 2.22 -2.13 -0.83 -3.78
H 1.51 -0.37 1.35 0.00 0.01 -0.03
H 2.73 0.30 0.24 -0.01 0.01 0.00
H 2.06 -1.58 -1.11 0.00 0.01 0.01
H 0.26 -3.05 -1.68 0.00 0.00 0.00
H -2.08 -2.64 -1.26 0.00 0.00 0.00
H -3.07 -0.39 -1.53 0.00 0.00 0.00
H -1.39 0.37 -1.47 -0.01 -0.01 -0.01

Bond to hydrogen, length, relaxed length, force on H away from its neighbour:
O1–H11 0.96 0.96 0.03
C2–H12 1.09 1.09 -0.03
C2–H13 1.09 1.09 0.05
C3–H14 1.08 1.08 -0.06
C3–H15 1.42 1.09 -4.42
C4–H16 1.10 1.10 -0.03
C4–H17 1.09 1.09 -0.01
C6–H18 1.08 1.08 0.00
C7–H19 1.07 1.07 0.00
C8–H20 1.08 1.08 0.00
C9–H21 1.08 1.08 0.00
C9–H22 1.08 1.08 -0.01

COP(=O)(OC)O[C@@H]1C[C@H](Br)CO1:

Energy above the relaxed shape: 1.01 eV

25
positions, forces
C -2.73 -2.01 -2.09 -0.03 -0.03 0.02
O -2.22 -1.25 -0.99 0.02 0.02 -0.02
P -0.67 -1.04 -0.91 0.05 -0.11 0.15
O 0.19 -2.22 -0.88 -0.04 0.03 -0.03
O -0.41 -0.08 -2.14 0.39 0.17 -0.10
C 0.94 0.07 -2.62 1.81 1.78 2.68
O -0.61 -0.15 0.40 -0.02 0.00 -0.06
C 0.56 -0.19 1.21 0.01 -0.02 0.03
C 0.18 0.38 2.59 -0.01 0.00 -0.01
C 1.10 1.59 2.72 -0.01 0.02 0.01
Br 0.31 3.07 3.69 0.00 -0.01 0.00
C 1.39 1.94 1.27 -0.02 0.04 0.00
O 1.55 0.65 0.68 0.03 0.00 0.08
H -2.62 -1.44 -3.01 0.00 0.01 -0.01
H -3.78 -2.17 -1.88 0.02 0.01 -0.01
H -2.21 -2.96 -2.17 0.00 0.00 0.00
H 1.72 0.75 -1.65 -2.48 -2.20 -3.14
H 0.87 0.67 -3.52 0.10 0.18 0.17
H 1.37 -0.90 -2.83 0.14 0.11 0.26
H 0.94 -1.20 1.21 0.00 0.00 -0.01
H 0.33 -0.35 3.38 0.00 0.01 -0.01
H -0.86 0.68 2.58 0.00 0.00 0.00
H 2.02 1.35 3.25 0.01 0.00 0.00
H 2.30 2.50 1.12 0.00 0.00 0.00
H 0.54 2.47 0.82 0.01 -0.01 0.00

Bond to hydrogen, length, relaxed length, force on H away from its neighbour:
C1–H14 1.09 1.09 0.01
C1–H15 1.08 1.08 -0.02
C1–H16 1.09 1.09 0.00
C6–H17 1.42 1.09 -4.57
C6–H18 1.08 1.08 -0.05
C6–H19 1.08 1.08 -0.09
C8–H20 1.08 1.08 0.00
C9–H21 1.09 1.09 -0.01
C9–H22 1.08 1.08 0.00
C10–H23 1.09 1.09 0.01
C12–H24 1.08 1.08 0.00
C12–H25 1.10 1.10 -0.01

CC(=O)O[C@@H](F)Cc1ccc(C#N)cc1:

Energy above the relaxed shape: 1.92 eV

25
positions, forces
C 0.13 -3.61 -0.63 -0.05 -0.01 0.02
C -0.74 -2.51 -1.15 0.03 -0.04 -0.04
O -1.05 -2.33 -2.30 -0.01 0.01 0.01
O -1.15 -1.71 -0.13 -0.06 0.05 0.02
C -2.00 -0.65 -0.47 -0.21 -0.31 -0.10
F -3.29 -1.13 -0.46 0.04 0.07 -0.04
C -1.87 0.43 0.57 -2.98 -2.66 1.18
C -0.56 0.84 0.71 1.53 9.50 -7.13
C 0.53 0.54 1.32 1.64 -3.54 3.50
C 1.80 1.10 1.27 0.86 1.29 -0.79
C 2.04 2.19 0.43 0.52 -0.99 0.97
C 3.35 2.77 0.37 0.03 -0.03 0.04
N 4.41 3.24 0.33 -0.03 0.00 -0.01
C 1.01 2.72 -0.34 -1.74 -0.32 -0.30
C -0.25 2.16 -0.28 0.31 -2.38 1.98
H 0.44 -4.24 -1.46 0.01 0.00 -0.01
H -0.43 -4.20 0.10 0.01 0.01 -0.01
H 0.99 -3.19 -0.13 0.01 0.01 0.01
H -1.79 -0.32 -1.48 0.02 0.03 0.02
H -2.08 -0.02 1.55 -0.90 -0.44 0.02
H -2.64 1.17 0.37 0.44 0.25 0.05
H 0.34 -0.31 1.96 0.78 -0.38 0.57
H 2.60 0.70 1.87 -0.10 -0.03 -0.01
H 1.20 3.57 -0.98 -0.04 0.02 -0.02
H -1.05 2.57 -0.88 -0.13 -0.11 0.07

Bond to hydrogen, length, relaxed length, force on H away from its neighbour:
C1–H16 1.09 1.09 0.01
C1–H17 1.09 1.09 -0.02
C1–H18 1.08 1.08 0.02
C5–H19 1.08 1.08 -0.01
C7–H20 1.10 1.10 0.37
C7–H21 1.09 1.09 -0.15
C9–H22 1.08 1.08 0.50
C10–H23 1.08 1.08 -0.07
C14–H24 1.08 1.08 0.02
C15–H25 1.08 1.08 0.02